Electron affinities of radicals (computed, isolated molecules, 298.15 K, machine-learned potential, ±0.02 eV):

| radical | anion | electron affinity (eV) |
| --- | --- | --- |
| [C]#CC=CNC(C=C)N(C)C | [C-]#CC=CNC(C=C)N(C)C | 2.511 |
| C#CC=C[N]C(C=C)N(C)C | C#CC=C[N-]C(C=C)N(C)C | 1.882 |
| [C]#CC=CNC(C=C)NC(C)=O | [C-]#CC=CNC(C=C)NC(C)=O | 2.957 |
| C#CC=C[N]C(C=C)NC(C)=O | C#CC=C[N-]C(C=C)NC(C)=O | 2.111 |
| C#CC=CNC(C=C)[N]C(C)=O | C#CC=CNC(C=C)[N-]C(C)=O | 3.199 |
| C#CC=CNC(C=C)NC([CH2])=O | C#CC=CNC(C=C)NC([CH2-])=O | 1.932 |
| [C]#CCC(C=C)NC=C | [C-]#CCC(C=C)NC=C | 3.314 |
| C#CCC(C=C)[N]C=C | C#CCC(C=C)[N-]C=C | 1.588 |
| [C]#CCC=CNC(C=C)Oc1ccccc1 | [C-]#CCC=CNC(C=C)Oc1ccccc1 | 3.342 |
| C#CCC=C[N]C(C=C)Oc1ccccc1 | C#CCC=C[N-]C(C=C)Oc1ccccc1 | 1.992 |
| C=CC(C#CC)[N]C=CC1CCC1 | C=CC(C#CC)[N-]C=CC1CCC1 | 1.514 |